**Enthalpies of homolysis (computed, gas phase, 298.15 K, machine-learned potential, ±2 kJ/mol)**

N#Cc1ccccc1N:

| bond | radicals formed | enthalpy of homolysis (kJ/mol) |
| --- | --- | --- |
| C-C | [C]#N + Nc1[c]cccc1 | 572.4 |
| C-H | N#Cc1c[c]ccc1N + hydrogen atom ([H]) | 478.6 |
| C-H | N#Cc1[c]cccc1N + hydrogen atom ([H]) | 477.6 |
| C-H | N#Cc1ccc[c]c1N + hydrogen atom ([H]) | 476.3 |
| C-H | N#Cc1cc[c]cc1N + hydrogen atom ([H]) | 471.6 |
| C-N | N#Cc1[c]cccc1 + amino radical ([NH2]) | 453.9 |
| N-H | N#Cc1ccccc1[NH] + hydrogen atom ([H]) | 391.4 |

N#Cc1ccccc1O:

| bond | radicals formed | enthalpy of homolysis (kJ/mol) |
| --- | --- | --- |
| C-C | [C]#N + Oc1[c]cccc1 | 568.4 |
| C-H | N#Cc1ccc[c]c1O + hydrogen atom ([H]) | 483.2 |
| C-O | N#Cc1[c]cccc1 + hydroxyl radical ([OH]) | 480.6 |
| C-H | N#Cc1[c]cccc1O + hydrogen atom ([H]) | 478.6 |
| C-H | N#Cc1c[c]ccc1O + hydrogen atom ([H]) | 478.5 |
| C-H | N#Cc1cc[c]cc1O + hydrogen atom ([H]) | 472.7 |
| O-H | N#Cc1ccccc1[O] + hydrogen atom ([H]) | 382.4 |

NCc1ccccc1F:

| bond | radicals formed | enthalpy of homolysis (kJ/mol) |
| --- | --- | --- |
| C-F | NCc1[c]cccc1 + fluorine atom ([F]) | 530.7 |
| C-H | NCc1ccc[c]c1F + hydrogen atom ([H]) | 481.2 |
| C-H | NCc1c[c]ccc1F + hydrogen atom ([H]) | 474.6 |
| C-H | NCc1cc[c]cc1F + hydrogen atom ([H]) | 473.6 |
| C-H | NCc1[c]cccc1F + hydrogen atom ([H]) | 471.9 |
| N-H | [NH]Cc1ccccc1F + hydrogen atom ([H]) | 418.7 |
| C-C | [CH2]N + Fc1[c]cccc1 | 410.3 |
| C-H | N[CH]c1ccccc1F + hydrogen atom ([H]) | 337.1 |
| C-N | amino radical ([NH2]) + [CH2]c1ccccc1F | 307.8 |

Nc1ccccc1C=O:

| bond | radicals formed | enthalpy of homolysis (kJ/mol) |
| --- | --- | --- |
| C-H | Nc1cc[c]cc1C=O + hydrogen atom ([H]) | 477.9 |
| C-H | Nc1[c]cccc1C=O + hydrogen atom ([H]) | 475.2 |
| C-H | Nc1ccc[c]c1C=O + hydrogen atom ([H]) | 472.8 |
| C-H | Nc1c[c]ccc1C=O + hydrogen atom ([H]) | 469.7 |
| C-N | amino radical ([NH2]) + O=Cc1[c]cccc1 | 458.6 |
| C-C | Nc1[c]cccc1 + formyl radical ([CH]=O) | 437.0 |
| N-H | [NH]c1ccccc1C=O + hydrogen atom ([H]) | 401.5 |
| C-H | Nc1ccccc1[C]=O + hydrogen atom ([H]) | 383.8 |

Nc1ccccc1Cl:

| bond | radicals formed | enthalpy of homolysis (kJ/mol) |
| --- | --- | --- |
| C-H | Nc1ccc[c]c1Cl + hydrogen atom ([H]) | 477.0 |
| C-H | Nc1cc[c]cc1Cl + hydrogen atom ([H]) | 476.3 |
| C-H | Nc1[c]cccc1Cl + hydrogen atom ([H]) | 473.7 |
| C-H | Nc1c[c]ccc1Cl + hydrogen atom ([H]) | 472.8 |
| C-N | amino radical ([NH2]) + Clc1[c]cccc1 | 447.4 |
| C-Cl | Nc1[c]cccc1 + chlorine atom ([Cl]) | 412.5 |
| N-H | [NH]c1ccccc1Cl + hydrogen atom ([H]) | 383.0 |

Nc1ccccc1N:

| bond | radicals formed | enthalpy of homolysis (kJ/mol) |
| --- | --- | --- |
| C-H | Nc1c[c]ccc1N + hydrogen atom ([H]) | 473.7 |
| C-H | Nc1[c]cccc1N + hydrogen atom ([H]) | 472.5 |
| C-N | amino radical ([NH2]) + Nc1[c]cccc1 | 438.8 |
| N-H | [NH]c1ccccc1N + hydrogen atom ([H]) | 354.5 |

Nc1ccccc1O:

| bond | radicals formed | enthalpy of homolysis (kJ/mol) |
| --- | --- | --- |
| C-H | Nc1c[c]ccc1O + hydrogen atom ([H]) | 473.9 |
| C-H | Nc1cc[c]cc1O + hydrogen atom ([H]) | 473.4 |
| C-H | Nc1[c]cccc1O + hydrogen atom ([H]) | 473.3 |
| C-H | Nc1ccc[c]c1O + hydrogen atom ([H]) | 472.9 |
| C-O | Nc1[c]cccc1 + hydroxyl radical ([OH]) | 468.5 |
| C-N | amino radical ([NH2]) + Oc1[c]cccc1 | 437.8 |
| N-H | [NH]c1ccccc1O + hydrogen atom ([H]) | 349.4 |
| O-H | Nc1ccccc1[O] + hydrogen atom ([H]) | 326.1 |

Nc1ccccc1S:

| bond | radicals formed | enthalpy of homolysis (kJ/mol) |
| --- | --- | --- |
| C-H | Nc1cc[c]cc1S + hydrogen atom ([H]) | 475.6 |
| C-H | Nc1ccc[c]c1S + hydrogen atom ([H]) | 473.6 |
| C-H | Nc1[c]cccc1S + hydrogen atom ([H]) | 472.5 |
| C-H | Nc1c[c]ccc1S + hydrogen atom ([H]) | 471.3 |
| C-N | amino radical ([NH2]) + Sc1[c]cccc1 | 444.4 |
| C-S | Nc1[c]cccc1 + sulfanyl radical ([SH]) | 377.4 |
| N-H | [NH]c1ccccc1S + hydrogen atom ([H]) | 370.1 |
| S-H | Nc1ccccc1[S] + hydrogen atom ([H]) | 317.9 |